Calculated enthalpies of isomers of C12H12BNO2 (isolated molecules, 298.15 K, ±3 kJ/mol):

| isomer | ΔH relative to the lowest isomer listed (kJ/mol) |
| --- | --- |
| N#Cc1ccc(/C(=C\B(O)O)C2CC2)cc1 | 160 |
| Cc1ccc(-c2ncccc2B(O)O)cc1 | 0 |